## Calculated reaction enthalpies from bond strengths (isolated molecules, 298.15 K, bond dissociation enthalpies in kcal/mol, ±0.5 kcal/mol)

COCC#CCC(C)=O + N -> COCN + C#CCC(C)=O; broken C-C in COCC#CCC(C)=O 119.7, N-H in N 107.2; formed C-N in COCN 87.9, C-H in C#CCC(C)=O 133.6; ΔH 226.9 - 221.5 = 5.4 kcal/mol

NCNCC1CC1 + F -> NCNCF + C1CC1; broken C-C in NCNCC1CC1 91.4, F-H in F 136.3; formed C-F in NCNCF 113.2, C-H in C1CC1 108.7; ΔH 227.7 - 221.9 = 5.8 kcal/mol

Nc1cccnc1Cl + F -> Nc1ccc(F)nc1Cl + [H][H]; broken C-H in Nc1cccnc1Cl 109.4, F-H in F 136.3; formed C-F in Nc1ccc(F)nc1Cl 126.2, H-H in [H][H] 104.1; ΔH 245.7 - 230.3 = 15.4 kcal/mol